Computed effects of one substituent (isolated molecules):

Length of the C-C bond:

substituent: molecule; length of the C-C bond (Å)
bromo: S=C(CBr)c1ccc(Cl)cc1; 1.502
H: CC(=S)c1ccc(Cl)cc1; 1.504
chloro: S=C(CCl)c1ccc(Cl)cc1; 1.508
cyclopropyl: S=C(CC1CC1)c1ccc(Cl)cc1; 1.509
acetyl: CC(=O)CC(=S)c1ccc(Cl)cc1; 1.510

Length of the C-S bond:

substituent: molecule; length of the C-S bond (Å)
amino: NCNS(=O)(=O)c1cccc(N)c1; 1.762
ethyl: CCc1cccc(S(=O)(=O)NCN)c1; 1.765
dimethylamino: CN(C)c1cccc(S(=O)(=O)NCN)c1; 1.766
acetamido: CC(=O)Nc1cccc(S(=O)(=O)NCN)c1; 1.766
bromo: NCNS(=O)(=O)c1cccc(Br)c1; 1.769